Isomers, computed (isolated molecules, 298.15 K, ±3 kJ/mol):

C9H10N2O2:

| isomer | relative enthalpy (kJ/mol) |
| --- | --- |
| N=C(Cc1ccc(N)cc1)C(=O)O | 0 |
| NC(=O)[C@H]1O[C@@H]1c1ccc(N)cc1 | 77 |
| O=C(O)C[C@H]1CN1c1ccncc1 | 109 |
| NC(=O)[C@H]1N[C@@H]1Oc1ccccc1 | 119 |
| CC(=O)O[C@H]1N[C@H]1c1ccncc1 | 132 |
| COC(=O)[C@H]1N[C@@H]1c1ccncc1 | 137 |
| COC(=O)[C@H]1CN1c1ccncc1 | 168 |
| NC(=O)[C@H]1C[N@]1Oc1ccccc1 | 257 |
| Cc1ccc(C(=N)C[N+](=O)[O-])cc1 | 320 |
| C[C@H]1N[C@@H]1c1ccc([N+](=O)[O-])cc1 | 386 |
| O=[N+]([O-])[C@H]1N[C@@H]1Cc1ccccc1 | 393 |
| Cc1ccc([C@H]2CN2[N+](=O)[O-])cc1 | 453 |

C12H11ClO3:

| isomer | relative enthalpy (kJ/mol) |
| --- | --- |
| O=C(O)CCC(=O)/C=C/c1ccc(Cl)cc1 | 0 |
| CC(=O)COC(=O)/C=C/c1ccc(Cl)cc1 | 47 |
| CC(=O)O/C=C/C(=O)Cc1ccc(Cl)cc1 | 49 |
| COC(=O)/C=C/C(=O)Cc1ccc(Cl)cc1 | 67 |
| O=C(/C=C/[C@H]1CO1)OCc1ccc(Cl)cc1 | 177 |